Calculated positions (pm), relaxed molecules. Atoms in the order of the SMILES, hydrogens last

{"atoms": ["C", "C", "C", "C", "Si", "H", "H", "H", "H", "H", "H", "H", "H", "H", "H"],
 "positions": [[-178.2, 134.2, 159.9], [-61.4, 71.3, 147.6], [-31.1, -31.8, 43.4], [82.0, 12.6, -50.6], [122.7, -114.8, -181.2], [-194.3, 209.0, 236.1], [-261.0, 111.6, 93.9], [19.7, 96.5, 215.2], [-121.6, -52.4, -14.1], [-2.5, -125.3, 92.2], [54.0, 106.3, -99.4], [172.2, 34.0, 7.3], [3.3, -142.4, -264.0], [231.5, -67.8, -269.3], [164.7, -241.2, -117.1]]}

Bonds of each atom but hydrogen, with their lengths:
C1: C2 133.2, H6 108.0, H7 108.3
C2: C1 133.2, C3 149.7, H8 108.5
C3: C2 149.7, C4 153.6, H9 109.2, H10 109.3
C4: C3 153.6, Si5 186.9, H11 109.3, H12 109.3
Si5: C4 186.9, H13 147.9, H14 147.7, H15 147.8

Double bond: C1=C2

SMILES: C=CCC[SiH3]


{"atoms": ["C", "C", "O", "O", "C", "C", "C", "C", "C", "C", "N", "O", "H", "H", "H", "H", "H", "H", "H", "H", "H", "H", "H"],
 "positions": [[138.8, -359.4, -128.7], [1.8, -326.7, -78.2], [-93.0, -400.1, -77.9], [-1.7, -198.7, -32.1], [-122.7, -152.7, 16.4], [-130.7, -30.9, 69.2], [-18.5, 63.0, 82.7], [-16.7, 160.3, 196.2], [-44.9, 210.8, 57.5], [64.4, 285.6, -10.3], [23.5, 379.8, -99.6], [182.0, 265.1, 13.3], [160.0, -298.6, -216.5], [143.3, -464.6, -154.7], [213.0, -335.2, -53.0], [-204.9, -222.0, 8.1], [-227.7, 0.1, 105.8], [78.1, 29.2, 48.4], [-99.4, 158.3, 265.7], [80.0, 186.3, 236.6], [-146.6, 238.6, 33.8], [-72.3, 386.3, -128.0], [93.8, 425.5, -154.7]]}

Bonds of each atom but hydrogen, with their lengths:
C1: C2 149.6, H13 108.9, H14 108.5, H15 108.7
C2: C1 149.6, O3 119.9, O4 136.1
O3: C2 119.9
O4: C2 136.1, C5 138.2
C5: O4 138.2, C6 133.0, H16 107.8
C6: C5 133.0, C7 146.9, H17 108.2
C7: C6 146.9, C8 149.5, C9 152.2, H18 107.9
C8: C7 149.5, C9 150.3, H19 108.0, H20 108.0
C9: C7 152.2, C8 150.3, C10 148.8, H21 108.1
C10: C9 148.8, N11 136.1, O12 121.7
N11: C10 136.1, H22 100.1, H23 100.3
O12: C10 121.7

Double bonds: C2=O3, C5=C6, C10=O12

C5=C6 Z: O4 and C7 on the same side

SMILES: CC(=O)O/C=C\[C@@H]1C[C@H]1C(N)=O